Electron affinities of radicals, calculated (isolated molecules, 298.15 K, ±0.02 eV)

{"radical": "CS(=O)(=O)[C]1CCCC(Cl)O1", "anion": "CS(=O)(=O)[C-]1CCCC(Cl)O1", "electron_affinity_ev": 1.883}
{"radical": "C=C(C)c1cccc(C=C[CH]C(=O)O)c1", "anion": "C=C(C)c1cccc(C=C[CH-]C(=O)O)c1", "electron_affinity_ev": 2.062}
{"radical": "[CH2]S(=O)(=O)C1CCCC(Cl)O1", "anion": "[CH2-]S(=O)(=O)C1CCCC(Cl)O1", "electron_affinity_ev": 2.468}
{"radical": "O=C1[CH]C(Oc2ccccc2)CO1", "anion": "O=C1[CH-]C(Oc2ccccc2)CO1", "electron_affinity_ev": 2.507}
{"radical": "COB([O])C1CCC1", "anion": "COB([O-])C1CCC1", "electron_affinity_ev": 2.970}
{"radical": "C=C(C)c1cccc(C=CCC([O])=O)c1", "anion": "C=C(C)c1cccc(C=CCC(=O)[O-])c1", "electron_affinity_ev": 3.763}